## Computed conformers of C=C[C@@H](OC(=O)COC)C1CC1 (gas phase, atoms numbered as in the SMILES, hydrogens last, from a machine-learned potential, ±0.1 kcal/mol)

conformer	shape	relative energy (kcal/mol)
1	C1-C2-C3-O4 2°; C2-C3-O4-C5 -143°; C3-O4-C5-O6 1°; O4-C5-C7-O8 -179°; C5-C7-O8-C9 -74°	0.00
2	C1-C2-C3-O4 123°; C2-C3-O4-C5 -142°; C3-O4-C5-O6 1°; O4-C5-C7-O8 178°; C5-C7-O8-C9 75°	0.10
3	C1-C2-C3-O4 -133°; C2-C3-O4-C5 -141°; C3-O4-C5-O6 2°; O4-C5-C7-O8 -178°; C5-C7-O8-C9 -74°	0.16
4	C1-C2-C3-O4 -1°; C2-C3-O4-C5 -141°; C3-O4-C5-O6 1°; O4-C5-C7-O8 12°; C5-C7-O8-C9 75°	0.34
5	C1-C2-C3-O4 122°; C2-C3-O4-C5 -133°; C3-O4-C5-O6 -2°; O4-C5-C7-O8 180°; C5-C7-O8-C9 -74°	1.22